Torsional energies, computed (gas phase, the rest relaxed at each angle, atoms numbered as in the SMILES, hydrogens last, ±0.4 kJ/mol)

C=C(C)/C=C/C(C)=O:

C1-C2-C4-C5 angle (degrees)  energy (kJ/mol)
0                            15
30                           13
60                           17
90                           26
120                          23
150                          8
180                          0
210                          8
240                          23
270                          26
300                          17
330                          13

C=C(C)C(C)(C)CC:

C1-C2-C4-C5 angle (degrees)  energy (kJ/mol)
0                            0
30                           5
60                           19
90                           18
120                          9
150                          6
180                          10
210                          6
240                          9
270                          18
300                          19
330                          5

C/N=C(/CF)C1CC1:

N2-C3-C6-C7 angle (degrees)  energy (kJ/mol)
0                            18
30                           12
60                           11
90                           4
120                          0
150                          4
180                          3
210                          4
240                          0
270                          4
300                          11
330                          12

O=C/C=N/O:

O1-C2-C3-N4 angle (degrees)  energy (kJ/mol)
0                            21
30                           23
60                           30
90                           35
120                          23
150                          6
180                          0
210                          6
240                          23
270                          35
300                          30
330                          23

C#CC[SiH2]C:

C2-C3-Si4-C5 angle (degrees)  energy (kJ/mol)
0                             8
30                            4
60                            0
90                            5
120                           10
150                           6
180                           2
210                           6
240                           10
270                           5
300                           0
330                           4

Oc1ccnc(O)c1:

N5-C6-O7-H12 angle (degrees)  energy (kJ/mol)
0                             0
30                            8
60                            25
90                            37
120                           37
150                           28
180                           24
210                           28
240                           37
270                           37
300                           25
330                           8